Bond dissociation enthalpies (calculated, gas phase, 298.15 K, ±0.5 kcal/mol)

**CC(C=O)CCCl**

bond,radicals formed,bond dissociation enthalpy (kcal/mol)
C-C,C[CH]C=O + [CH2]CCl,79.0
C-C,[CH3] (methyl radical) + O=C[CH]CCCl,80.8
C-C,C[CH]CCCl + [CH]=O (formyl radical),82.9
C-Cl,[CH2]CC(C)C=O + [Cl] (chlorine atom),85.9
C-H,C[C](C=O)CCCl + [H] (hydrogen atom),87.7
C-C,[CH2]C(C)C=O + [CH2]Cl,89.4
C-H,CC([C]=O)CCCl + [H] (hydrogen atom),89.7
C-H,CC(C=O)C[CH]Cl + [H] (hydrogen atom),97.7
C-H,CC([CH]CCl)C=O + [H] (hydrogen atom),99.6
C-H,[CH2]C(C=O)CCCl + [H] (hydrogen atom),101.8

**OC1COC(Br)C1**

bond,radicals formed,bond dissociation enthalpy (kcal/mol)
C-Br,OC1C[CH]OC1 + [Br] (bromine atom),69.3
C-O,[OH] (hydroxyl radical) + BrC1C[CH]CO1,94.8
C-H,OC1[CH]OC(Br)C1 + [H] (hydrogen atom),95.8
C-H,O[C]1COC(Br)C1 + [H] (hydrogen atom),97.4
C-H,OC1[CH]C(Br)OC1 + [H] (hydrogen atom),97.6
C-H,OC1CO[C](Br)C1 + [H] (hydrogen atom),97.7
O-H,[O]C1COC(Br)C1 + [H] (hydrogen atom),107.5

**NC1CC1C=C[N+](=O)[O-]**

bond,radicals formed,bond dissociation enthalpy (kcal/mol)
C-N,[CH]=CC1CC1N + O=[N+][O-],74.6
C-H,NC1C[C]1C=C[N+](=O)[O-] + [H] (hydrogen atom),96.2
C-N,[NH2] (amino radical) + O=[N+]([O-])C=CC1[CH]C1,96.8
N-H,[NH]C1CC1C=C[N+](=O)[O-] + [H] (hydrogen atom),97.4
C-H,N[C]1CC1C=C[N+](=O)[O-] + [H] (hydrogen atom),98.6
C-H,NC1CC1[C]=C[N+](=O)[O-] + [H] (hydrogen atom),108.9
C-H,NC1[CH]C1C=C[N+](=O)[O-] + [H] (hydrogen atom),109.4
C-C,NC1[CH]C1 + [CH]=C[N+](=O)[O-],116.5
C-H,NC1CC1C=[C][N+](=O)[O-] + [H] (hydrogen atom),117.1

**CCc1nc(N)cs1**

bond,radicals formed,bond dissociation enthalpy (kcal/mol)
C-C,[CH3] (methyl radical) + [CH2]c1nc(N)cs1,74.8
C-H,C[CH]c1nc(N)cs1 + [H] (hydrogen atom),83.8
N-H,CCc1nc([NH])cs1 + [H] (hydrogen atom),88.2
C-H,[CH2]Cc1nc(N)cs1 + [H] (hydrogen atom),102.3
C-C,[CH2]C (ethyl radical) + Nc1cs[c]n1,104.0
C-N,CCc1n[c]cs1 + [NH2] (amino radical),106.9
C-H,CCc1nc(N)[c]s1 + [H] (hydrogen atom),119.2

**O=C(CCO)OCF**

bond,radicals formed,bond dissociation enthalpy (kcal/mol)
C-C,[CH2]C(=O)OCF + [CH2]O,84.9
C-O,[O]C(=O)CCO + [CH2]F,95.3
C-H,O=C(C[CH]O)OCF + [H] (hydrogen atom),95.4
C-O,O=[C]CCO + [O]CF,95.5
C-O,[CH2]CC(=O)OCF + [OH] (hydroxyl radical),96.0
C-C,O=[C]OCF + [CH2]CO,96.0
C-H,O=C([CH]CO)OCF + [H] (hydrogen atom),96.1
C-H,O=C(CCO)O[CH]F + [H] (hydrogen atom),101.8
O-H,[O]CCC(=O)OCF + [H] (hydrogen atom),107.5
C-F,[CH2]OC(=O)CCO + [F] (fluorine atom),114.8

**COC1CN(C)CCO1**

bond,radicals formed,bond dissociation enthalpy (kcal/mol)
C-N,COC1C[N]CCO1 + [CH3] (methyl radical),80.3
C-O,[CH3] (methyl radical) + CN1CCOC([O])C1,81.8
C-O,C[O] (methoxy radical) + CN1C[CH]OCC1,90.3
C-H,COC1CN(C)[CH]CO1 + [H] (hydrogen atom),93.2
C-H,[CH2]N1CCOC(OC)C1 + [H] (hydrogen atom),93.2
C-H,COC1[CH]N(C)CCO1 + [H] (hydrogen atom),94.0
C-H,CO[C]1CN(C)CCO1 + [H] (hydrogen atom),95.5
C-H,[CH2]OC1CN(C)CCO1 + [H] (hydrogen atom),97.0
C-H,COC1CN(C)C[CH]O1 + [H] (hydrogen atom),97.2